Conformers (calculated, isolated molecules, atoms numbered as in the SMILES, hydrogens last, ±0.4 kJ/mol):

CO/N=C(/C(C)C)[C@]12CCSCC[C@H]1COCN2:

conformer: shape | relative energy (kJ/mol)
1: C1-O2-N3-C4 179°; N3-C4-C5-C6 -55°; N3-C4-C8-C9 -69°; C4 on C8 axial; C9 on C8 equatorial; C13 on C14 axial; hydrogen bond N18-H···O2 2.04 Å | 0.00
2: C1-O2-N3-C4 180°; N3-C4-C5-C6 -58°; N3-C4-C8-C9 108°; C4 on C8 axial; C9 on C8 equatorial; C13 on C14 axial | 5.77
3: C1-O2-N3-C4 -178°; N3-C4-C5-C6 92°; N3-C4-C8-C9 -64°; hydrogen bond N18-H···O2 2.17 Å | 8.28
4: C1-O2-N3-C4 179°; N3-C4-C5-C6 40°; N3-C4-C8-C9 -66°; hydrogen bond N18-H···O2 2.01 Å | 20.04

CO/N=C(/C(C)C)[C@]12CCSCC[C@@H]1COCN2:

1: C1-O2-N3-C4 -179°; N3-C4-C5-C6 -58°; N3-C4-C8-C9 -70°; hydrogen bond N18-H···O2 1.94 Å | 0.00
2: C1-O2-N3-C4 -177°; N3-C4-C5-C6 -35°; N3-C4-C8-C9 178°; hydrogen bond N18-H···O2 2.21 Å | 0.24

CO/N=C(\C(C)C)[C@]12CCSCC[C@H]1COCN2:

1: C1-O2-N3-C4 -178°; N3-C4-C5-C6 -67°; N3-C4-C8-C9 123°; C4 on C8 equatorial; C9 on C8 axial; C13 on C14 equatorial | 0.00
2: C1-O2-N3-C4 180°; N3-C4-C5-C6 -64°; N3-C4-C8-C9 9°; C4 on C8 equatorial; C9 on C8 axial; C13 on C14 equatorial | 3.55
3: C1-O2-N3-C4 -180°; N3-C4-C5-C6 145°; N3-C4-C8-C9 129°; C4 on C8 equatorial; C9 on C8 axial; C13 on C14 equatorial | 12.71
4: C1-O2-N3-C4 180°; N3-C4-C5-C6 148°; N3-C4-C8-C9 18°; C4 on C8 equatorial; C9 on C8 axial; C13 on C14 equatorial | 19.61
5: C1-O2-N3-C4 180°; N3-C4-C5-C6 64°; N3-C4-C8-C9 118° | 25.42

CO/N=C(/F)c1cnc(C)cc1OC(=O)c1cccnn1:

1: C1-O2-N3-C4 -178°; N3-C4-C6-C7 -131°; C11-C12-O13-C14 67°; C12-O13-C14-O15 -9°; O13-C14-C16-C17 174° | 0.00
2: C1-O2-N3-C4 178°; N3-C4-C6-C7 -139°; C11-C12-O13-C14 -139°; C12-O13-C14-O15 13°; O13-C14-C16-C17 -174° | 0.85
3: C1-O2-N3-C4 -174°; N3-C4-C6-C7 -43°; C11-C12-O13-C14 -84°; C12-O13-C14-O15 2°; O13-C14-C16-C17 170° | 6.54

CO/N=C(\F)c1cnc(C)cc1OC(=O)c1cccnn1:

1: C1-O2-N3-C4 -176°; N3-C4-C6-C7 172°; C11-C12-O13-C14 -107°; C12-O13-C14-O15 13°; O13-C14-C16-C17 -176° | 0.00
2: C1-O2-N3-C4 -177°; N3-C4-C6-C7 174°; C11-C12-O13-C14 -109°; C12-O13-C14-O15 13°; O13-C14-C16-C17 -176° | 0.03
3: C1-O2-N3-C4 -179°; N3-C4-C6-C7 174°; C11-C12-O13-C14 -109°; C12-O13-C14-O15 12°; O13-C14-C16-C17 -180° | 1.08
4: C1-O2-N3-C4 174°; N3-C4-C6-C7 176°; C11-C12-O13-C14 -110°; C12-O13-C14-O15 14°; O13-C14-C16-C17 7° | 6.29

CO/N=C(/NN)c1nnc(OC(C)=O)o1:

1: C1-O2-N3-C4 179°; N3-C4-N5-N6 17°; C4-N5-N6-H20 31°; N3-C4-C7-N8 -157°; N9-C10-O11-C12 -104° | 0.00
2: C1-O2-N3-C4 -178°; N3-C4-N5-N6 17°; C4-N5-N6-H20 30°; N3-C4-C7-N8 -158°; N9-C10-O11-C12 -105° | 0.06
3: C1-O2-N3-C4 -177°; N3-C4-N5-N6 -17°; C4-N5-N6-H20 82°; N3-C4-C7-N8 162°; N9-C10-O11-C12 -100° | 0.22
4: C1-O2-N3-C4 -177°; N3-C4-N5-N6 13°; C4-N5-N6-H20 30°; N3-C4-C7-N8 -14°; N9-C10-O11-C12 -109° | 11.59